**Effects of one substituent, calculated (gas phase, 298.15 K, machine-learned potential, ±2 kJ/mol)**

**Bond dissociation enthalpy**

substituent: molecule, product, bond dissociation enthalpy (kJ/mol)
- phenyl: FCNC(=S)Nc1ccccc1, [NH]CF + S=[C]Nc1ccccc1, 369.3
- ethyl: CCNC(=S)NCF, CCN[C]=S + [NH]CF, 374.8
- amino: NNC(=S)NCF, NN[C]=S + [NH]CF, 377.1
- H: NC(=S)NCF, N[C]=S + [NH]CF, 379.9
- dimethylamino: CN(C)NC(=S)NCF, CN(C)N[C]=S + [NH]CF, 385.4
- hydroxymethyl: OCNC(=S)NCF, OCN[C]=S + [NH]CF, 385.4
- nitro: O=[N+]([O-])NC(=S)NCF, O=[N+]([O-])N[C]=S + [NH]CF, 386.4
- formyl: O=CNC(=S)NCF, O=CN[C]=S + [NH]CF, 395.3

- vinyl: C=CCNS(=O)(=O)Cc1ccccc1, C=C[CH]NS(=O)(=O)Cc1ccccc1 + [H], 334.3
- formyl: O=CCNS(=O)(=O)Cc1ccccc1, O=C[CH]NS(=O)(=O)Cc1ccccc1 + [H], 338.7
- acetyl: CC(=O)CNS(=O)(=O)Cc1ccccc1, CC(=O)[CH]NS(=O)(=O)Cc1ccccc1 + [H], 346.3
- carboxy: O=C(O)CNS(=O)(=O)Cc1ccccc1, O=C(O)[CH]NS(=O)(=O)Cc1ccccc1 + [H], 355.9
- carbamoyl: NC(=O)CNS(=O)(=O)Cc1ccccc1, NC(=O)[CH]NS(=O)(=O)Cc1ccccc1 + [H], 358.6
- cyclopropyl: O=S(=O)(Cc1ccccc1)NCC1CC1, O=S(=O)(Cc1ccccc1)N[CH]C1CC1 + [H], 391.0
- amino: NCNS(=O)(=O)Cc1ccccc1, N[CH]NS(=O)(=O)Cc1ccccc1 + [H], 393.6
- methoxy: COCNS(=O)(=O)Cc1ccccc1, CO[CH]NS(=O)(=O)Cc1ccccc1 + [H], 401.3
- bromo: O=S(=O)(Cc1ccccc1)NCBr, O=S(=O)(Cc1ccccc1)N[CH]Br + [H], 405.8
- chloro: O=S(=O)(Cc1ccccc1)NCCl, O=S(=O)(Cc1ccccc1)N[CH]Cl + [H], 406.2
- acetoxy: CC(=O)OCNS(=O)(=O)Cc1ccccc1, CC(=O)O[CH]NS(=O)(=O)Cc1ccccc1 + [H], 415.8
- fluoro: O=S(=O)(Cc1ccccc1)NCF, O=S(=O)(Cc1ccccc1)N[CH]F + [H], 421.8

**Deprotonation enthalpy**

substituent: molecule, product, deprotonation enthalpy (kJ/mol)
- nitro: CC(=O)CC(=O)C(=O)C[N+](=O)[O-], CC(=O)[CH-]C(=O)C(=O)C[N+](=O)[O-], 1354.0
- 4-cyanophenyl: CC(=O)CC(=O)C(=O)Cc1ccc(C#N)cc1, CC(=O)[CH-]C(=O)C(=O)Cc1ccc(C#N)cc1, 1355.1
- phenoxy: CC(=O)CC(=O)C(=O)COc1ccccc1, CC(=O)[CH-]C(=O)C(=O)COc1ccccc1, 1367.6
- chloromethyl: CC(=O)CC(=O)C(=O)CCCl, CC(=O)[CH-]C(=O)C(=O)CCCl, 1372.0
- 2-oxopropyl: CC(=O)CCC(=O)C(=O)CC(C)=O, CC(=O)[CH-]C(=O)C(=O)CCC(C)=O, 1373.7
- chloro: CC(=O)CC(=O)C(=O)CCl, CC(=O)[CH-]C(=O)C(=O)CCl, 1374.0
- 2-hydroxyethyl: CC(=O)CC(=O)C(=O)CCCO, CC(=O)[CH-]C(=O)C(=O)CCCO, 1376.7
- amino: CC(=O)CC(=O)C(=O)CN, CC(=O)[CH-]C(=O)C(=O)CN, 1381.7
- H: CC(=O)CC(=O)C(C)=O, CC(=O)[CH-]C(=O)C(C)=O, 1392.0